Reaction enthalpies from bond strengths (computed, isolated molecules, 298.15 K, bond dissociation enthalpies in kJ/mol, from a machine-learned potential, ±2 kJ/mol)

COC(=O)CC=CSC + O → CSC=CCC(=O)OO + C
Broken: O-C in COC(=O)CC=CSC 367.8, O-H in O 496.4
Formed: O-O in CSC=CCC(=O)OO 188.3, C-H in C 438.0
ΔH = 864.2 - 626.3 = 237.9 kJ/mol

COC(=O)CC=Cc1ccc(Cl)cc1 + ClCl → COC(=O)CC=Cc1ccc(Cl)cc1Cl + Cl
Broken: C-H in COC(=O)CC=Cc1ccc(Cl)cc1 470.8, Cl-Cl in ClCl 242.0
Formed: C-Cl in COC(=O)CC=Cc1ccc(Cl)cc1Cl 400.8, H-Cl in Cl 431.1
ΔH = 712.8 - 831.9 = -119.1 kJ/mol